**Conformers, computed (gas phase, atoms numbered as in the SMILES, hydrogens last, machine-learned potential, ±0.004 eV)**

CC[C@H]1N[C@H]2CCCC[C@@H]2[C@H](C(C)=O)S1:

| conformer | shape | relative energy (eV) |
| --- | --- | --- |
| 1 | C1-C2-C3-N4 67°; C10-C11-C12-C13 149°; C2 on C3 equatorial; C6 on C5 equatorial; C9 on C10 equatorial; C12 on C11 axial; N4 on C5 equatorial; C11 on C10 equatorial | 0.000 |
| 2 | C1-C2-C3-N4 66°; C10-C11-C12-C13 -79°; C2 on C3 equatorial; C6 on C5 equatorial; C9 on C10 equatorial; C12 on C11 axial; N4 on C5 equatorial; C11 on C10 equatorial | 0.163 |
| 3 | C1-C2-C3-N4 65°; C10-C11-C12-C13 151° | 0.274 |
| 4 | C1-C2-C3-N4 174°; C10-C11-C12-C13 150° | 0.278 |

CC[C@H]1N[C@@H]2CCCC[C@H]2[C@H](C(C)=O)S1:

| conformer | shape | relative energy (eV) |
| --- | --- | --- |
| 1 | C1-C2-C3-N4 54°; C10-C11-C12-C13 158°; C2 on C3 axial; C6 on C5 equatorial; C9 on C10 equatorial; C12 on C11 equatorial; N4 on C5 equatorial; C11 on C10 equatorial | 0.000 |
| 2 | C1-C2-C3-N4 164°; C10-C11-C12-C13 157°; C2 on C3 axial; C6 on C5 equatorial; C9 on C10 equatorial; C12 on C11 equatorial; N4 on C5 equatorial; C11 on C10 equatorial | 0.007 |
| 3 | C1-C2-C3-N4 169°; C10-C11-C12-C13 155° | 0.071 |
| 4 | C1-C2-C3-N4 61°; C10-C11-C12-C13 155° | 0.085 |
| 5 | C1-C2-C3-N4 65°; C10-C11-C12-C13 -54° | 0.149 |

CC[C@H]1N[C@@H]2CCCC[C@H]2[C@@H](C(C)=O)S1:

| conformer | shape | relative energy (eV) |
| --- | --- | --- |
| 1 | C1-C2-C3-N4 68°; C10-C11-C12-C13 -157° | 0.000 |
| 2 | C1-C2-C3-N4 177°; C10-C11-C12-C13 -158° | 0.012 |
| 3 | C1-C2-C3-N4 68°; C10-C11-C12-C13 67° | 0.142 |
| 4 | C1-C2-C3-N4 72°; C10-C11-C12-C13 157° | 0.172 |

CC[C@H]1N[C@H]2CCCS[C@@H]2[C@H]1NC(=O)[C@@]1(/C=N\O)NSC[C@@H]1NC:

| conformer | shape | relative energy (eV) |
| --- | --- | --- |
| 1 | C1-C2-C3-N4 63°; C10-C11-N12-C13 -124°; C11-N12-C13-O14 -15°; N12-C13-C15-C16 -55°; C13-C15-C16-N17 -35°; N4 on C5 equatorial; C11 on C10 equatorial | 0.000 |
| 2 | C1-C2-C3-N4 61°; C10-C11-N12-C13 -156°; C11-N12-C13-O14 -14°; N12-C13-C15-C16 -51°; C13-C15-C16-N17 -36°; N4 on C5 equatorial; C11 on C10 equatorial | 0.141 |
| 3 | C1-C2-C3-N4 61°; C10-C11-N12-C13 -158°; C11-N12-C13-O14 2°; N12-C13-C15-C16 68°; C13-C15-C16-N17 -75°; N4 on C5 equatorial; C11 on C10 equatorial; hydrogen bond N12-H···O18 1.91 Å; hydrogen bond N19-H···O14 1.99 Å | 0.195 |